## Isomers, computed (isolated molecules, 298.15 K)

### C11H15F3O2S3 (±1.2 kJ/mol)

isomer                                               enthalpy above the lowest of these (kJ/mol)
O=C[C@@]1(CCC[C@@H]2S[C@@H]2S)CS[C@H](OC(F)(F)F)C1   0
O=C[C@@]1(CCC[C@@H]2S[C@H]2S)CS[C@H](OC(F)(F)F)C1    2
O=C[C@@]1(CCC[C@@H]2S[C@H]2S)CS[C@@H](OC(F)(F)F)C1   5
O=C[C@@]1(CCC[C@@H]2S[C@@H]2S)CS[C@@H](OC(F)(F)F)C1  1

### C10H14OS2 (±2 kJ/mol)

isomer                                enthalpy above the lowest of these (kJ/mol)
C[S@@](=O)[C@@H]1CC[C@@H](c2cccs2)C1  80
OCCSSCCc1ccccc1                       4
OCCCSSCc1ccccc1                       0

### C8H12FN5O4 (±1.2 kJ/mol)

isomer                                    enthalpy above the lowest of these (kJ/mol)
NC(=O)c1nn[nH]c1O[C@@]1(NO)CCC[C@@]1(O)F  22
NC(=O)c1nn[nH]c1O[C@@]1(NO)CCC[C@]1(O)F   0

### C9H13NO2 (±2 kJ/mol)

isomer            enthalpy above the lowest of these (kJ/mol)
NCCOc1cccc(CO)c1  3
COCc1ncccc1CCO    20
NCc1cccc(OCCO)c1  0
COCc1cccnc1COC    66

### C11H16O3 (±1 kJ/mol)

isomer                         enthalpy above the lowest of these (kJ/mol)
C=CC/C=C/CO[C@@H](C=C)C(=O)OC  0
C=CC/C=C\CO[C@@H](C=C)C(=O)OC  2

### C4H6ClNS (±0.7 kJ/mol)

isomer         enthalpy above the lowest of these (kJ/mol)
CS/N=C\C=C\Cl  4
CS/N=C/C=C\Cl  0
CS/N=C\C=C/Cl  5
CS/N=C/C=C/Cl  0